Conformers, computed (isolated molecules, atoms numbered as in the SMILES, hydrogens last, ±0.1 kcal/mol):

**CC#CC[C@@H](C(=O)O)[C@@H]1CO1**

| conformer | shape | ΔE (kcal/mol) |
| --- | --- | --- |
| 1 | C3-C4-C5-C6 -57°; C4-C5-C6-O7 124°; C5-C6-O8-H18 179°; C4-C5-C9-C10 142° | 0.00 |
| 2 | C3-C4-C5-C6 64°; C4-C5-C6-O7 49°; C5-C6-O8-H18 -178°; C4-C5-C9-C10 145° | 0.33 |
| 3 | C3-C4-C5-C6 178°; C4-C5-C6-O7 44°; C5-C6-O8-H18 -178°; C4-C5-C9-C10 -83° | 0.70 |
| 4 | C3-C4-C5-C6 -64°; C4-C5-C6-O7 -49°; C5-C6-O8-H18 180°; C4-C5-C9-C10 142° | 0.79 |
| 5 | C3-C4-C5-C6 67°; C4-C5-C6-O7 46°; C5-C6-O8-H18 -178°; C4-C5-C9-C10 -83° | 0.87 |

**CC#CC[C@@H](C(=O)O)c1ccco1**

| conformer | shape | ΔE (kcal/mol) |
| --- | --- | --- |
| 1 | C3-C4-C5-C6 174°; C4-C5-C6-O7 4°; C5-C6-O8-H20 -180°; C4-C5-C9-C10 116° | 0.00 |
| 2 | C3-C4-C5-C6 66°; C4-C5-C6-O7 45°; C5-C6-O8-H20 -178°; C4-C5-C9-C10 -92° | 0.04 |
| 3 | C3-C4-C5-C6 -59°; C4-C5-C6-O7 118°; C5-C6-O8-H20 178°; C4-C5-C9-C10 -109° | 0.69 |
| 4 | C3-C4-C5-C6 176°; C4-C5-C6-O7 121°; C5-C6-O8-H20 -180°; C4-C5-C9-C10 129° | 1.29 |
| 5 | C3-C4-C5-C6 -69°; C4-C5-C6-O7 -13°; C5-C6-O8-H20 176°; C4-C5-C9-C10 -84° | 2.12 |

**CC#CC[C@@H](COC)C(=O)O**

| conformer | shape | ΔE (kcal/mol) |
| --- | --- | --- |
| 1 | C3-C4-C5-C6 -65°; C4-C5-C6-O7 -61°; C5-C6-O7-C8 178°; C4-C5-C9-O10 -124°; C5-C9-O11-H23 -179° | 0.00 |
| 2 | C3-C4-C5-C6 63°; C4-C5-C6-O7 -170°; C5-C6-O7-C8 -176°; C4-C5-C9-O10 12°; C5-C9-O11-H23 5°; hydrogen bond O11-H···O7 1.79 Å | 0.12 |
| 3 | C3-C4-C5-C6 59°; C4-C5-C6-O7 60°; C5-C6-O7-C8 179°; C4-C5-C9-O10 90°; C5-C9-O11-H23 -3°; hydrogen bond O11-H···O7 1.78 Å | 0.83 |
| 4 | C3-C4-C5-C6 -54°; C4-C5-C6-O7 -169°; C5-C6-O7-C8 -176°; C4-C5-C9-O10 19°; C5-C9-O11-H23 2°; hydrogen bond O11-H···O7 1.78 Å | 1.00 |
| 5 | C3-C4-C5-C6 -62°; C4-C5-C6-O7 -60°; C5-C6-O7-C8 177°; C4-C5-C9-O10 48°; C5-C9-O11-H23 -180° | 1.07 |

**CC(=O)[C@@H](C)C(=O)O**

| conformer | shape | ΔE (kcal/mol) |
| --- | --- | --- |
| 1 | C1-C2-C4-C5 93°; C2-C4-C6-O7 151°; C4-C6-O8-H16 9°; hydrogen bond O8-H···O3 1.77 Å | 0.00 |
| 2 | C1-C2-C4-C5 -176°; C2-C4-C6-O7 -30°; C4-C6-O8-H16 176° | 0.18 |
| 3 | C1-C2-C4-C5 180°; C2-C4-C6-O7 -25°; C4-C6-O8-H16 177° | 0.20 |
| 4 | C1-C2-C4-C5 -85°; C2-C4-C6-O7 -110°; C4-C6-O8-H16 -179° | 0.29 |
| 5 | C1-C2-C4-C5 -49°; C2-C4-C6-O7 -14°; C4-C6-O8-H16 180° | 1.04 |

**CC(=O)[C@@H](CBr)C(=O)O**

| conformer | shape | ΔE (kcal/mol) |
| --- | --- | --- |
| 1 | C1-C2-C4-C5 -170°; C2-C4-C5-Br6 -172°; C2-C4-C7-O8 -77°; C4-C7-O9-H16 -180° | 0.00 |
| 2 | C1-C2-C4-C5 45°; C2-C4-C5-Br6 60°; C2-C4-C7-O8 -173°; C4-C7-O9-H16 -5°; hydrogen bond O9-H···O3 1.69 Å | 0.22 |
| 3 | C1-C2-C4-C5 147°; C2-C4-C5-Br6 -70°; C2-C4-C7-O8 73°; C4-C7-O9-H16 178° | 0.26 |
| 4 | C1-C2-C4-C5 -12°; C2-C4-C5-Br6 -71°; C2-C4-C7-O8 -131°; C4-C7-O9-H16 -9°; hydrogen bond O9-H···O3 1.89 Å | 1.18 |

**CC(=O)[C@@H](CC#N)C(=O)O**

| conformer | shape | ΔE (kcal/mol) |
| --- | --- | --- |
| 1 | C1-C2-C4-C5 136°; C2-C4-C5-C6 -67°; C2-C4-C8-O9 -123°; C4-C8-O10-H17 -179° | 0.00 |
| 2 | C1-C2-C4-C5 -171°; C2-C4-C5-C6 -171°; C2-C4-C8-O9 -85°; C4-C8-O10-H17 -180° | 0.36 |
| 3 | C1-C2-C4-C5 102°; C2-C4-C5-C6 -61°; C2-C4-C8-O9 150°; C4-C8-O10-H17 8°; hydrogen bond O10-H···O3 1.77 Å | 1.59 |
| 4 | C1-C2-C4-C5 -102°; C2-C4-C5-C6 58°; C2-C4-C8-O9 -120°; C4-C8-O10-H17 179° | 1.91 |
| 5 | C1-C2-C4-C5 -179°; C2-C4-C5-C6 75°; C2-C4-C8-O9 -1°; C4-C8-O10-H17 177° | 2.17 |